Calculated proton affinities (isolated molecules, 298.15 K, from a machine-learned potential, ±0.4 kcal/mol):

O=CCPC1CC1:

{"ion_formed": "O=CC[PH2+]C1CC1", "atom": "P", "proton_affinity_kcal_per_mol": 215.9}
{"ion_formed": "[OH+]=CCPC1CC1", "atom": "O", "proton_affinity_kcal_per_mol": 198.8}

O=CCPO:

{"ion_formed": "O=CC[PH2+]O", "atom": "P", "proton_affinity_kcal_per_mol": 208.9}
{"ion_formed": "OPCC=[OH+]", "atom": "O", "proton_affinity_kcal_per_mol": 195.7}